Calculated vibrations (isolated molecules, harmonic)

**C=C(B(O)O)[C@@]12N[C@@H]1C[C@@H]2F, C6H9BFNO2**

Frequencies (harmonic, cm-1): 50, 84, 112, 178, 199, 238, 292, 359, 378, 419, 469, 506, 571, 597, 618, 709, 730, 757, 812, 835, 857, 883, 940, 966, 977, 1027, 1048, 1065, 1073, 1109, 1136, 1164, 1178, 1194, 1232, 1271, 1297, 1319, 1369, 1379, 1437, 1461, 1473, 1491, 1663, 3072, 3111, 3138, 3142, 3214, 3234, 3488, 3565, 3860
Zero-point energy: 411 kJ/mol
Entropy at 298.15 K (vibrations below 60 cm^-1 counted as 60): 413.9 J/(mol K)
Rotational constants (GHz): 2.092, 0.758, 0.634

**C=C(B(O)O)[C@@H]1O[C@@H](S(C)(=O)=O)CCS1, C7H13BO5S2**

Frequencies (harmonic, cm-1): 41, 49, 54, 78, 111, 132, 174, 182, 210, 233, 239, 260, 283, 310, 337, 343, 360, 420, 444, 493, 507, 518, 543, 570, 623, 628, 665, 698, 744, 746, 774, 794, 823, 889, 912, 969, 971, 972, 988, 1010, 1030, 1031, 1055, 1082, 1151, 1161, 1188, 1206, 1254, 1282, 1298, 1332, 1350, 1357, 1373, 1376, 1392, 1408, 1436, 1454, 1456, 1464, 1474, 1480, 1666, 3051, 3055, 3064, 3076, 3083, 3103, 3137, 3154, 3170, 3181, 3248, 3757, 3857
Zero-point energy: 567 kJ/mol
Entropy at 298.15 K (vibrations below 60 cm^-1 counted as 60): 527.7 J/(mol K)
Rotational constants (GHz): 0.828, 0.323, 0.282

**C=C(B(O)O)[C@@H]1O[C@H](S(C)(=O)=O)CCS1, C7H13BO5S2**

Frequencies (harmonic, cm-1): 36, 37, 66, 72, 86, 104, 169, 178, 192, 230, 246, 266, 272, 309, 323, 353, 377, 415, 432, 484, 500, 528, 551, 566, 597, 653, 693, 696, 708, 748, 772, 793, 826, 892, 911, 972, 980, 986, 1000, 1019, 1031, 1036, 1059, 1068, 1134, 1172, 1184, 1231, 1241, 1254, 1280, 1318, 1324, 1351, 1369, 1380, 1396, 1400, 1438, 1457, 1462, 1465, 1474, 1482, 1668, 3006, 3008, 3043, 3058, 3064, 3114, 3121, 3132, 3168, 3184, 3234, 3795, 3859
Zero-point energy: 565 kJ/mol
Entropy at 298.15 K (vibrations below 60 cm^-1 counted as 60): 532.9 J/(mol K)
Rotational constants (GHz): 0.733, 0.348, 0.280

**C=C(B(O)O)c1cccc(Oc2cnnc(C)c2)c1, C13H13BN2O3**

Frequencies (harmonic, cm-1): 10, 32, 35, 37, 56, 68, 97, 144, 184, 219, 224, 247, 278, 315, 328, 367, 386, 426, 444, 458, 483, 512, 539, 556, 563, 582, 586, 616, 645, 695, 715, 722, 749, 751, 762, 814, 830, 885, 909, 924, 925, 944, 955, 985, 994, 1007, 1017, 1020, 1030, 1032, 1065, 1092, 1104, 1121, 1176, 1183, 1206, 1244, 1275, 1298, 1338, 1340, 1406, 1407, 1423, 1425, 1442, 1455, 1473, 1491, 1497, 1524, 1598, 1623, 1636, 1651, 1655, 3046, 3112, 3130, 3158, 3187, 3196, 3200, 3204, 3207, 3212, 3212, 3851, 3894
Zero-point energy: 645 kJ/mol
Entropy at 298.15 K (vibrations below 60 cm^-1 counted as 60): 563.7 J/(mol K)
Rotational constants (GHz): 0.622, 0.190, 0.182

**C=C(Br)[C@@]1([C@@H](C(=O)OC)[C@@H](O)Cl)CCCN[C@@H]1C(F)(F)[C@@H](C)O, C14H21BrClF2NO4**

Frequencies (harmonic, cm-1): 40, 56, 65, 71, 74, 93, 110, 115, 130, 132, 147, 164, 171, 174, 181, 189, 216, 222, 230, 266, 281, 288, 305, 319, 330, 339, 348, 386, 388, 404, 409, 421, 466, 473, 508, 526, 535, 559, 589, 597, 630, 652, 671, 679, 721, 746, 772, 811, 822, 837, 878, 883, 903, 916, 931, 949, 958, 997, 1017, 1020, 1039, 1058, 1077, 1098, 1112, 1120, 1127, 1139, 1157, 1170, 1181, 1184, 1217, 1223, 1233, 1243, 1257, 1263, 1297, 1298, 1309, 1321, 1344, 1346, 1371, 1378, 1388, 1396, 1399, 1402, 1408, 1436, 1442, 1477, 1484, 1493, 1494, 1498, 1504, 1506, 1508, 1511, 1515, 1656, 1761, 3042, 3051, 3056, 3068, 3069, 3072, 3080, 3091, 3103, 3129, 3130, 3140, 3148, 3156, 3164, 3170, 3180, 3260, 3528, 3680, 3836
Zero-point energy: 928 kJ/mol
Entropy at 298.15 K (vibrations below 60 cm^-1 counted as 60): 680.4 J/(mol K)
Rotational constants (GHz): 0.282, 0.182, 0.141

**C=C(Br)[C@@]1([C@@H](C(=O)OC)[C@@H](O)Cl)CCCN[C@@H]1C(F)(F)[C@H](C)O, C14H21BrClF2NO4**

Frequencies (harmonic, cm-1): 35, 46, 55, 63, 71, 72, 96, 102, 123, 138, 151, 154, 163, 176, 180, 198, 211, 230, 235, 248, 273, 290, 300, 310, 318, 326, 341, 354, 365, 382, 423, 426, 437, 454, 462, 494, 518, 540, 564, 591, 616, 624, 681, 704, 712, 748, 758, 781, 811, 838, 880, 900, 907, 917, 927, 944, 981, 994, 1010, 1021, 1055, 1066, 1080, 1090, 1106, 1114, 1128, 1142, 1149, 1170, 1184, 1186, 1199, 1212, 1221, 1229, 1240, 1249, 1274, 1292, 1306, 1318, 1329, 1353, 1377, 1380, 1387, 1392, 1399, 1414, 1424, 1428, 1440, 1450, 1477, 1488, 1494, 1498, 1501, 1502, 1507, 1509, 1519, 1664, 1795, 2941, 3045, 3054, 3062, 3085, 3092, 3099, 3108, 3119, 3137, 3138, 3146, 3148, 3157, 3167, 3171, 3175, 3264, 3566, 3819, 3826
Zero-point energy: 925 kJ/mol
Entropy at 298.15 K (vibrations below 60 cm^-1 counted as 60): 691.6 J/(mol K)
Rotational constants (GHz): 0.263, 0.176, 0.150